Reaction enthalpies from bond strengths, calculated (isolated molecules, 298.15 K, bond dissociation enthalpies in kJ/mol, machine-learned potential, ±2 kJ/mol)

C#CCOC(=O)CC(C)=O + S (hydrogen sulfide) -> C#CCOC(=O)CS + CC=O (acetaldehyde)
Broken: C-C in C#CCOC(=O)CC(C)=O 327.0, S-H in S (hydrogen sulfide) 380.5
Formed: C-S in C#CCOC(=O)CS 288.3, C-H in CC=O (acetaldehyde) 372.9
ΔH = 707.5 - 661.2 = 46.3 kJ/mol

Cc1cccc(NC(=O)CC(=O)O)c1 + OO (hydrogen peroxide) -> Cc1cccc(NC(=O)O)c1 + O=C(O)CO
Broken: C-C in Cc1cccc(NC(=O)CC(=O)O)c1 351.1, O-O in OO (hydrogen peroxide) 209.5
Formed: C-O in Cc1cccc(NC(=O)O)c1 455.8, C-O in O=C(O)CO 379.1
ΔH = 560.6 - 834.9 = -274.3 kJ/mol